Geometry (calculated, isolated molecules, Å, at the energy minimum)

18
C7H9ClO
H 1.2899 -1.1796 3.2718
C -2.2307 1.0004 -2.0047
H 1.5278 0.4735 1.4239
O 0.0111 -0.8719 1.0156
H 1.9534 -0.8380 0.3059
C -0.0534 0.6831 -0.8235
H -4.4165 0.4156 -2.1353
C 1.8347 -1.4337 2.3686
C -0.6039 -0.2042 0.0056
C 1.3830 -0.5870 1.2035
C -3.3925 0.6869 -2.0699
C -0.8214 1.3762 -1.9191
H 0.9907 0.9508 -0.7458
H 1.7172 -2.4906 2.1535
H -1.6457 -0.4805 -0.0625
Cl 3.5623 -1.1290 2.6717
H -0.3474 1.1704 -2.8813
H -0.7586 2.4575 -1.7779

Structure: C#CC/C=C/OCCCl

25
C11H11F3
H -0.7946 -0.4853 -2.5121
C 2.2361 1.9961 2.2084
F -3.3041 -0.5763 -3.0233
C 1.1322 0.6047 0.5638
C -1.2611 -1.4271 -2.2355
C 1.0061 2.3480 2.7503
C -0.5868 -2.0811 -1.0687
C 0.4616 -1.6039 -0.3943
H 0.8022 0.1996 -1.5076
F -3.4012 -2.2364 -1.6533
H -1.2445 -2.0793 -3.1094
H 3.1485 2.3950 2.6287
C 1.1949 -0.3182 -0.6322
H 2.2425 -0.5413 -0.8457
H 0.9567 3.0234 3.5926
C -2.7120 -1.1297 -1.9580
H 0.8328 -2.1968 0.4343
H -1.1225 2.0942 2.6186
C -0.1618 1.8262 2.2017
C 2.2958 1.1285 1.1217
C -0.0989 0.9589 1.1181
H -1.0098 0.5510 0.6991
F -2.8634 -0.2773 -0.9366
H 3.2557 0.8586 0.7004
H -1.0045 -3.0316 -0.7613

Structure: FC(F)(F)C/C=C\Cc1ccccc1